Vibrations, computed (isolated molecules, harmonic)

ClC/C=C/CCl, C4H6Cl2

Harmonic vibrations (cm^-1): 47, 93, 112, 277, 279, 440, 461, 718, 744, 818, 924, 925, 993, 1099, 1112, 1164, 1228, 1279, 1288, 1330, 1358, 1491, 1493, 1722, 3092, 3092, 3152, 3152, 3165, 3170
Zero-point energy: 2.493 eV
Entropy at 298.15 K (vibrations below 60 cm^-1 counted as 60): 361.4 J/(mol K)
Rotational constants (GHz): 12.507, 0.624, 0.609

ClC/C=C\CCl, C4H6Cl2

Harmonic vibrations (cm^-1): 28, 30, 160, 309, 317, 479, 534, 681, 747, 824, 891, 964, 981, 1007, 1098, 1167, 1230, 1281, 1284, 1293, 1435, 1492, 1518, 1709, 3104, 3109, 3160, 3171, 3175, 3192
Zero-point energy: 2.503 eV
Entropy at 298.15 K (vibrations below 60 cm^-1 counted as 60): 354.5 J/(mol K)
Rotational constants (GHz): 6.434, 0.803, 0.778

CC(=O)/C(O)=C/C(=O)Cc1ccc(C)cc1, C13H14O3

Harmonic vibrations (cm^-1): 17, 22, 29, 32, 55, 108, 136, 137, 148, 169, 260, 295, 301, 342, 374, 401, 413, 435, 462, 512, 520, 557, 625, 651, 672, 702, 723, 788, 819, 831, 851, 854, 880, 918, 922, 964, 968, 986, 989, 1012, 1041, 1046, 1066, 1111, 1121, 1140, 1204, 1220, 1235, 1244, 1282, 1304, 1327, 1349, 1400, 1418, 1420, 1440, 1447, 1470, 1476, 1478, 1497, 1502, 1554, 1624, 1651, 1664, 1690, 1770, 3040, 3055, 3060, 3107, 3125, 3127, 3129, 3167, 3169, 3175, 3183, 3186, 3232, 3242
Zero-point energy: 6.575 eV
Entropy at 298.15 K (vibrations below 60 cm^-1 counted as 60): 535.5 J/(mol K)
Rotational constants (GHz): 0.876, 0.262, 0.232

C=CCOc1cc([N+](=O)[O-])n[nH]1, C6H7N3O3

Harmonic vibrations (cm^-1): 33, 61, 66, 99, 150, 168, 259, 317, 366, 398, 428, 494, 518, 552, 647, 671, 690, 707, 758, 788, 840, 929, 963, 994, 995, 1016, 1030, 1064, 1145, 1190, 1195, 1300, 1315, 1329, 1375, 1385, 1456, 1461, 1468, 1506, 1548, 1606, 1631, 1698, 3054, 3124, 3146, 3173, 3243, 3318, 3673
Zero-point energy: 3.803 eV
Entropy at 298.15 K (vibrations below 60 cm^-1 counted as 60): 438.2 J/(mol K)
Rotational constants (GHz): 1.786, 0.563, 0.449

COC(=O)C/C(=N\C[Si](C)(C)C)OC, C9H19NO3Si

Harmonic vibrations (cm^-1): 28, 50, 54, 60, 74, 90, 142, 146, 154, 161, 163, 171, 185, 196, 205, 218, 231, 235, 273, 276, 320, 373, 410, 463, 555, 607, 623, 662, 681, 685, 705, 711, 723, 772, 789, 825, 862, 870, 877, 886, 899, 947, 1049, 1080, 1093, 1176, 1185, 1186, 1218, 1220, 1227, 1258, 1283, 1286, 1293, 1296, 1320, 1349, 1457, 1461, 1464, 1465, 1471, 1471, 1475, 1478, 1481, 1484, 1489, 1499, 1508, 1508, 1729, 1791, 2997, 3022, 3026, 3028, 3052, 3052, 3068, 3093, 3104, 3108, 3110, 3110, 3113, 3118, 3128, 3152, 3157, 3167, 3181
Zero-point energy: 7.494 eV
Entropy at 298.15 K (vibrations below 60 cm^-1 counted as 60): 588.2 J/(mol K)
Rotational constants (GHz): 0.691, 0.460, 0.346

CCOC1(S(N)(=O)=O)CC1, C5H11NO3S

Harmonic vibrations (cm^-1): 29, 61, 135, 173, 197, 219, 253, 267, 300, 330, 346, 410, 449, 485, 532, 561, 617, 707, 780, 823, 835, 880, 916, 940, 1011, 1016, 1064, 1092, 1094, 1098, 1152, 1185, 1191, 1203, 1277, 1310, 1323, 1406, 1415, 1438, 1451, 1493, 1497, 1510, 1537, 1596, 3039, 3051, 3107, 3133, 3138, 3156, 3158, 3251, 3261, 3533, 3647
Zero-point energy: 4.654 eV
Entropy at 298.15 K (vibrations below 60 cm^-1 counted as 60): 429.5 J/(mol K)
Rotational constants (GHz): 1.751, 0.959, 0.775